**Computed geometry (gas phase, Å, at the energy minimum)**

21
C5H7F2N3O2S2
F 0.69 -1.55 3.54
C 0.57 -0.99 0.54
H 0.52 -3.45 2.96
F -1.15 -2.38 2.72
H 0.67 3.03 -0.47
C -0.08 3.18 -1.24
H -2.09 1.45 0.01
O 0.53 0.87 -2.26
C 0.68 -2.14 1.28
O -1.72 1.79 -2.72
N 1.65 -2.55 -0.61
S -0.63 1.61 -1.82
C -1.29 0.81 -0.36
N 1.20 -1.29 -0.62
S -0.10 0.56 0.97
H -0.93 3.74 -0.88
N 1.35 -3.07 0.55
H 0.36 3.67 -2.11
C 0.21 -2.46 2.65
H 1.27 -0.70 -1.43
H -1.71 -0.13 -0.71

Structure: CS(=O)(=O)CSc1[nH]nnc1C(F)F

22
C7H11NO2S
C -0.91 -0.01 -1.38
H -0.87 0.43 -2.37
H -3.26 1.42 -0.15
N 1.43 0.31 -1.03
S -3.24 1.42 1.18
O -2.18 -0.42 -1.09
H -1.14 -1.30 2.56
H -3.37 -1.46 0.12
H -1.67 0.30 3.32
H 0.17 -0.54 0.39
C -1.68 -0.37 2.47
H 1.53 0.74 -1.93
H 4.45 1.05 -0.09
O 2.50 -0.39 0.84
H -1.65 -1.83 0.33
C 0.17 -0.13 -0.61
H 4.36 -0.23 -1.30
C 2.55 0.14 -0.26
C -2.31 -0.07 1.34
C -2.38 -1.03 0.18
H 3.67 1.36 -1.66
C 3.83 0.62 -0.87

Structure: C=C(S)CO/C=C/NC(C)=O

11
C2H4F4Si
F 0.52 -1.31 1.48
F -1.58 -1.66 1.15
H -1.39 0.09 -0.75
H -0.22 -1.20 -1.02
H 2.22 0.44 -0.32
H 0.61 2.21 0.01
C -0.44 -0.31 -0.42
F -0.91 0.27 1.81
C -0.61 -0.76 1.00
Si 0.90 0.96 -0.69
F 0.90 1.26 -2.25

Structure: F[SiH2]CC(F)(F)F

29
C15H13F
C 0.56 -1.49 0.58
C -1.87 2.83 -1.66
C 0.27 -2.04 -0.68
C 1.35 1.97 1.87
H -1.26 2.30 -3.64
C 0.40 2.74 1.21
C 0.51 -0.03 0.79
H -1.17 0.27 -0.50
H -0.28 1.58 -2.34
H 0.35 3.81 1.37
C 0.65 -4.26 0.16
C 0.31 -3.41 -0.88
C 1.41 0.60 1.66
H 0.68 -5.33 -0.00
H -1.94 3.75 0.20
H 2.17 0.01 2.17
C -0.50 2.13 0.31
C -0.44 0.75 0.13
F -2.05 0.70 -2.72
H 0.08 -3.81 -1.86
H 1.19 -4.39 2.23
H 2.05 2.45 2.54
H 1.10 -1.96 2.60
H 0.02 -1.38 -1.50
C -1.49 2.96 -0.39
H -2.64 3.50 -2.04
C 0.90 -2.36 1.62
C -1.28 1.87 -2.64
C 0.94 -3.74 1.41

Structure: FC/C=C\c1cccc(-c2ccccc2)c1

22
C9H11NO
H 0.24 -2.83 -1.49
C 1.34 1.48 0.17
O -1.08 -0.11 -2.78
H -2.29 1.00 1.96
C 0.95 0.09 2.21
H -0.83 -0.60 3.04
N 0.19 -0.36 -0.93
H -0.10 -2.55 -3.21
H 1.51 -0.48 2.94
C -1.11 1.35 0.28
C 1.72 0.98 1.36
H -1.86 2.00 -0.15
C 0.11 1.04 -0.56
C -0.40 0.02 2.26
C -0.42 -2.34 -2.19
C -0.48 -0.84 -2.01
H 1.98 2.20 -0.32
H 0.56 -1.01 -0.25
C -1.33 0.82 1.50
H 0.02 1.58 -1.50
H -1.43 -2.73 -2.07
H 2.69 1.27 1.74

Structure: CC(=O)NC1C=CC=CC=C1

30
C14H14OS
C -2.09 0.46 -0.10
C 1.44 -2.39 -0.53
C -2.45 1.65 -0.93
C -1.23 -0.52 -0.59
C 2.23 -1.22 -0.20
H -1.77 3.65 -1.34
C 4.12 0.16 -0.06
H -1.42 3.09 0.30
H 0.20 1.75 -0.69
C 3.56 -1.06 -0.53
H -0.86 -0.44 -1.61
C -2.17 -0.74 2.01
H -0.99 -2.54 2.12
S 1.69 0.14 0.73
H 2.02 -3.19 -0.97
C 3.22 0.90 0.64
C 0.13 -2.60 -0.34
C -2.55 0.34 1.22
H 5.14 0.46 -0.23
C -1.45 2.79 -0.76
C -0.82 -1.60 0.20
H -0.27 -3.56 -0.62
C -1.31 -1.71 1.50
O -0.16 2.46 -1.23
H 3.37 1.86 1.11
H 4.10 -1.80 -1.10
H -3.44 2.02 -0.65
H -3.22 1.09 1.62
H -2.48 1.38 -1.99
H -2.54 -0.82 3.02

Structure: OCCc1cccc(/C=C\c2cccs2)c1